## Proton affinities (computed, isolated molecules, 298.15 K, machine-learned potential, ±0.5 kcal/mol)

### CSCC(C)C(C)(C)C

ion formed: atom, proton affinity (kcal/mol)
- C[SH+]CC(C)C(C)(C)C: S, 205.1

### NCn1ccc(=O)cc1

- [NH3+]Cn1ccc(=O)cc1: N, 201.9

### C#Cc1nc(F)co1

- C#Cc1[nH+]c(F)co1: N, 201.3

### Sc1cc(Br)n[nH]1

- Sc1cc(Br)[nH+][nH]1: N, 209.1
- [SH2+]c1cc(Br)n[nH]1: S, 171.9

### CN(C)CC(N)C#N

- C[NH+](C)CC(N)C#N: N, 225.8
- CN(C)CC([NH3+])C#N: N, 213.9
- CN(C)CC(N)C#[NH+]: N, 195.9

### OOC=CCBr

- O[OH+]C=CCBr: O, 167.6

### COCC(=O)NCO

- COCC(=[OH+])NCO: O, 209.6

### FC(F)(F)CS

- FC(F)(F)C[SH2+]: S, 174.9

### O=CCP

- O=CC[PH3+]: P, 200.7
- [OH+]=CCP: O, 192.2

### N#Cc1cncnc1N

- N#Cc1c[nH+]cnc1N: N, 214.5
- N#Cc1cnc[nH+]c1N: N, 205.4
- [NH+]#Cc1cncnc1N: N, 187.8
- N#Cc1cncnc1[NH3+]: N, 186.1

### O=C(OCF)C(O)F

- OC(F)C(=[OH+])OCF: O, 183.2
- O=C(OCF)C([OH2+])F: O, 171.6
- O=C([OH+]CF)C(O)F: O, 165.6